Calculated conformers (isolated molecules, atoms numbered as in the SMILES, hydrogens last, from a machine-learned potential, ±0.1 kcal/mol):

CNc1ncnc(/C=N\c2cccc([N+](=O)[O-])c2C)n1:

| conformer | shape | relative energy (kcal/mol) |
| --- | --- | --- |
| 1 | C1-N2-C3-N4 -178°; N6-C7-C8-N9 157°; C8-N9-C10-C11 -83°; C13-C14-N15-O16 -42° | 0.00 |
| 2 | C1-N2-C3-N4 179°; N6-C7-C8-N9 -163°; C8-N9-C10-C11 88°; C13-C14-N15-O16 -136° | 0.03 |
| 3 | C1-N2-C3-N4 -179°; N6-C7-C8-N9 159°; C8-N9-C10-C11 -86°; C13-C14-N15-O16 -132° | 0.59 |
| 4 | C1-N2-C3-N4 -179°; N6-C7-C8-N9 161°; C8-N9-C10-C11 -88°; C13-C14-N15-O16 43° | 0.70 |
| 5 | C1-N2-C3-N4 1°; N6-C7-C8-N9 149°; C8-N9-C10-C11 -92°; C13-C14-N15-O16 -52° | 1.17 |

C1CCNCNCC1:

| conformer | shape | relative energy (kcal/mol) |
| --- | --- | --- |
| 1 | differs in other angles | 0.00 |
| 2 | differs in other angles | 1.08 |
| 3 | differs in other angles | 2.82 |
| 4 | differs in other angles | 3.49 |

C=C(C)c1ccnc(CO)n1:

| conformer | shape | relative energy (kcal/mol) |
| --- | --- | --- |
| 1 | C1-C2-C4-C5 180°; N7-C8-C9-O10 1°; C8-C9-O10-H21 -2°; hydrogen bond O10-H···N7 2.01 Å | 0.00 |
| 2 | C1-C2-C4-C5 180°; N7-C8-C9-O10 179°; C8-C9-O10-H21 1°; hydrogen bond O10-H···N11 2.01 Å | 0.08 |
| 3 | C1-C2-C4-C5 20°; N7-C8-C9-O10 1°; C8-C9-O10-H21 -1°; hydrogen bond O10-H···N7 2.01 Å | 0.14 |
| 4 | C1-C2-C4-C5 24°; N7-C8-C9-O10 -179°; C8-C9-O10-H21 -2°; hydrogen bond O10-H···N11 2.00 Å | 0.35 |
| 5 | C1-C2-C4-C5 -177°; N7-C8-C9-O10 89°; C8-C9-O10-H21 -179° | 5.34 |

Cc1ccc(-c2ccc([C@@H]3CO3)s2)cc1:

| conformer | shape | relative energy (kcal/mol) |
| --- | --- | --- |
| 1 | C4-C5-C6-C7 152°; C8-C9-C10-C11 56° | 0.00 |
| 2 | C4-C5-C6-C7 153°; C8-C9-C10-C11 -21° | 0.80 |

C=C[C@@H](N/C=C\CC#N)C(C)C:

| conformer | shape | relative energy (kcal/mol) |
| --- | --- | --- |
| 1 | C1-C2-C3-N4 7°; C2-C3-N4-C5 -139°; C3-N4-C5-C6 -165°; C5-C6-C7-C8 54°; C2-C3-C10-C11 -63° | 0.00 |
| 2 | C1-C2-C3-N4 -12°; C2-C3-N4-C5 -72°; C3-N4-C5-C6 165°; C5-C6-C7-C8 -57°; C2-C3-C10-C11 172° | 0.32 |
| 3 | C1-C2-C3-N4 129°; C2-C3-N4-C5 -62°; C3-N4-C5-C6 -158°; C5-C6-C7-C8 51°; C2-C3-C10-C11 71° | 0.34 |
| 4 | C1-C2-C3-N4 7°; C2-C3-N4-C5 -162°; C3-N4-C5-C6 -162°; C5-C6-C7-C8 54°; C2-C3-C10-C11 -58° | 0.61 |
| 5 | C1-C2-C3-N4 115°; C2-C3-N4-C5 66°; C3-N4-C5-C6 -161°; C5-C6-C7-C8 53°; C2-C3-C10-C11 62° | 1.88 |

CCO/C=C/c1ncc(C[C@@H]2C[C@@H]3O[C@H]3OCS2)o1:

| conformer | shape | relative energy (kcal/mol) |
| --- | --- | --- |
| 1 | C1-C2-O3-C4 179°; C2-O3-C4-C5 0°; C4-C5-C6-N7 179°; C8-C9-C10-C11 119°; C9-C10-C11-C12 -56° | 0.00 |
| 2 | C1-C2-O3-C4 179°; C2-O3-C4-C5 1°; C4-C5-C6-N7 179°; C8-C9-C10-C11 117°; C9-C10-C11-C12 -56° | 0.01 |
| 3 | C1-C2-O3-C4 179°; C2-O3-C4-C5 0°; C4-C5-C6-N7 180°; C8-C9-C10-C11 -95°; C9-C10-C11-C12 -57° | 0.56 |
| 4 | C1-C2-O3-C4 80°; C2-O3-C4-C5 1°; C4-C5-C6-N7 179°; C8-C9-C10-C11 100°; C9-C10-C11-C12 62° | 2.17 |